Calculated conformers (gas phase, atoms numbered as in the SMILES, hydrogens last, ±0.1 kcal/mol)

**COCC[C@H](N=O)C(F)F**

conformer	shape	energy above the lowest (kcal/mol)
1	C1-O2-C3-C4 180°; O2-C3-C4-C5 -61°; C3-C4-C5-N6 -70°; C4-C5-N6-O7 125°; C4-C5-C8-F9 51°	0.00
2	C1-O2-C3-C4 -180°; O2-C3-C4-C5 -176°; C3-C4-C5-N6 -68°; C4-C5-N6-O7 109°; C4-C5-C8-F9 -62°	0.06
3	C1-O2-C3-C4 -177°; O2-C3-C4-C5 63°; C3-C4-C5-N6 -79°; C4-C5-N6-O7 125°; C4-C5-C8-F9 -179°	0.18
4	C1-O2-C3-C4 177°; O2-C3-C4-C5 -59°; C3-C4-C5-N6 -61°; C4-C5-N6-O7 -106°; C4-C5-C8-F9 -57°	0.47
5	C1-O2-C3-C4 -180°; O2-C3-C4-C5 -51°; C3-C4-C5-N6 82°; C4-C5-N6-O7 -131°; C4-C5-C8-F9 -46°	0.61

**COCC[C@H](N=O)[C@H]1CO1**

conformer	shape	energy above the lowest (kcal/mol)
1	C1-O2-C3-C4 177°; O2-C3-C4-C5 -63°; C3-C4-C5-N6 -69°; C4-C5-N6-O7 118°; C4-C5-C8-C9 -146°	0.00
2	C1-O2-C3-C4 -174°; O2-C3-C4-C5 62°; C3-C4-C5-N6 -172°; C4-C5-N6-O7 -6°; C4-C5-C8-C9 -155°	0.05
3	C1-O2-C3-C4 177°; O2-C3-C4-C5 -66°; C3-C4-C5-N6 -75°; C4-C5-N6-O7 104°; C4-C5-C8-C9 91°	0.39
4	C1-O2-C3-C4 -177°; O2-C3-C4-C5 62°; C3-C4-C5-N6 -78°; C4-C5-N6-O7 132°; C4-C5-C8-C9 -144°	0.52
5	C1-O2-C3-C4 -180°; O2-C3-C4-C5 178°; C3-C4-C5-N6 179°; C4-C5-N6-O7 109°; C4-C5-C8-C9 -154°	0.71

**COCC[C@H](N=O)[C@@H]1CO1**

conformer	shape	energy above the lowest (kcal/mol)
1	C1-O2-C3-C4 176°; O2-C3-C4-C5 -63°; C3-C4-C5-N6 -73°; C4-C5-N6-O7 108°; C4-C5-C8-C9 -95°	0.00
2	C1-O2-C3-C4 180°; O2-C3-C4-C5 54°; C3-C4-C5-N6 172°; C4-C5-N6-O7 91°; C4-C5-C8-C9 122°	0.59
3	C1-O2-C3-C4 69°; O2-C3-C4-C5 51°; C3-C4-C5-N6 180°; C4-C5-N6-O7 99°; C4-C5-C8-C9 -95°	0.78
4	C1-O2-C3-C4 176°; O2-C3-C4-C5 -63°; C3-C4-C5-N6 -73°; C4-C5-N6-O7 97°; C4-C5-C8-C9 128°	0.93
5	C1-O2-C3-C4 179°; O2-C3-C4-C5 56°; C3-C4-C5-N6 -176°; C4-C5-N6-O7 -2°; C4-C5-C8-C9 -91°	0.98